Geometry (computed, isolated molecules, Å, at the energy minimum)

CC[C@@H]1C(=O)OC[C@H]1CCO, C8H14O3:

Rotational constants (GHz): 1.839, 0.690, 0.523

25
C8H14O3
O 0.170 3.284 0.199
H -1.915 1.371 1.029
H 1.352 -1.619 0.051
H 0.115 1.178 3.316
C -0.711 1.664 2.795
C -0.048 -0.139 -0.624
C 0.331 2.168 -0.206
C 0.301 -1.568 -0.242
H 0.239 -3.589 -0.955
O 0.912 -2.286 -2.423
O 0.758 1.913 -1.464
C 0.046 -2.583 -1.334
H 0.554 0.294 -2.702
H 1.893 0.186 -1.549
C 0.098 0.857 0.525
H -1.000 -2.532 -1.652
H 1.032 0.635 1.059
C 0.854 0.492 -1.681
H -0.291 -1.858 0.629
H -1.564 1.689 3.471
H 0.773 -2.938 -3.112
H -1.344 -0.115 1.763
C -1.054 0.910 1.517
H -0.418 2.686 2.568
H -1.084 -0.100 -0.980

CC[C@@H]1C(=O)OC[C@@H]1COC, C8H14O3:

Rotational constants (GHz): 1.666, 0.715, 0.584

25
C8H14O3
H -3.066 1.202 1.916
H 0.649 -0.928 -3.909
O 0.313 -2.919 -0.424
H -1.464 -0.064 0.669
H -1.042 1.363 -0.292
H 2.004 -0.438 2.140
C -0.813 0.820 0.632
C 0.416 -0.308 -1.849
O 0.591 -1.796 1.489
H 2.157 -0.873 -3.000
H 2.096 -0.597 -0.548
H 1.012 -2.190 -2.728
C 1.098 -1.127 -2.937
H -2.497 2.705 2.678
H -2.678 2.618 0.912
C 1.003 -0.565 -0.468
H 0.348 -0.194 2.747
C 0.646 0.407 0.659
C 0.945 -0.456 1.880
C -2.396 2.060 1.811
H -0.653 -0.529 -1.836
C 0.600 -1.901 0.138
H 0.518 0.756 -2.073
O -1.050 1.647 1.748
H 1.264 1.304 0.647

CC[C@@H]1C(=O)OC[C@H]1COC, C8H14O3:

Rotational constants (GHz): 1.840, 0.668, 0.538

25
C8H14O3
O 0.305 2.087 -1.654
C -0.074 0.486 0.037
O -1.508 0.593 1.911
H -2.725 0.673 3.522
C 2.673 -0.947 -0.476
C 0.344 -0.229 -1.243
H 2.533 -0.708 0.578
H -1.568 1.809 -0.825
C -1.146 -0.225 0.823
H 0.919 -2.194 -0.615
C -2.501 -0.011 2.709
C -0.524 1.838 -0.504
H -0.559 -0.612 -1.736
H 3.395 -1.760 -0.532
H -2.150 -0.960 3.122
H -2.019 -0.409 0.181
O 1.523 0.867 -3.081
C 0.815 0.922 -2.118
H -3.412 -0.195 2.132
H -0.784 -1.197 1.180
C 1.367 -1.352 -1.147
H 0.796 0.638 0.678
H 1.574 -1.692 -2.162
H 3.110 -0.080 -0.969
H -0.385 2.660 0.189

CC[C@@H]1C(=O)OC[C@@H]1N(C)C, C8H15NO2:

Rotational constants (GHz): 1.284, 1.098, 0.762

26
C8H15NO2
H -2.697 1.076 0.948
C 1.767 -0.123 -0.979
H -0.314 -0.954 2.711
H 2.550 -0.830 -1.256
H 1.039 -0.121 -1.789
N -0.979 0.621 -0.247
H -1.471 2.354 0.812
O 1.105 -2.974 -0.393
H 1.551 1.990 -0.578
C 2.341 1.275 -0.805
H 0.165 0.973 1.420
H -0.895 -1.077 -1.491
O -0.396 -2.231 1.092
H 2.841 1.606 -1.713
C -0.122 0.114 0.814
C -0.735 -0.977 1.706
H -2.520 1.984 -0.559
H -2.168 0.083 -1.859
C 1.115 -0.626 0.295
H 1.857 -0.598 1.102
C -1.629 -0.405 -1.049
C 0.656 -2.069 0.249
H -2.345 -1.012 -0.479
H -1.820 -0.928 1.772
H 3.071 1.300 0.005
C -1.968 1.550 0.272

CC[C@@H]1C(=O)OC[C@@H]1OC, C7H12O3:

Rotational constants (GHz): 1.511, 1.341, 0.829

22
C7H12O3
C 0.140 -2.419 -0.740
H 1.115 -1.940 -0.831
H -1.951 -1.872 -0.692
C 0.350 0.449 0.536
H 1.216 -0.045 0.987
H -0.926 -1.024 1.385
H 0.137 -3.008 0.179
H 2.721 0.824 -0.542
H 1.981 2.406 -0.205
O 0.666 0.889 -0.765
H 2.077 1.813 -1.872
H 0.292 2.542 1.193
H -0.952 -0.799 -1.650
C 1.928 1.516 -0.838
C -0.174 1.585 1.411
H 0.030 -3.106 -1.576
H -0.060 1.355 2.472
O -1.569 1.701 1.106
O -3.151 0.410 0.187
C -0.878 -0.447 0.454
C -0.976 -1.386 -0.733
C -2.017 0.553 0.534

CC[C@@H]1C(=O)OC[C@H]1OC, C7H12O3:

Rotational constants (GHz): 1.874, 1.090, 0.781

22
C7H12O3
H 0.076 -3.701 0.523
H -1.119 -2.769 1.443
H 2.896 1.960 -0.575
H 0.342 -0.236 1.072
C 1.941 1.604 -0.194
H -1.958 -0.344 1.824
C -0.372 -0.488 0.279
C -1.796 -0.193 0.761
C 1.158 0.908 -1.299
H -0.735 -0.011 -1.740
O -2.001 1.200 0.489
H 1.701 0.030 -1.652
H -2.510 -0.787 0.188
H 1.053 1.585 -2.147
C -1.138 1.618 -0.475
H 0.617 -2.450 1.664
C -0.239 0.469 -0.889
O -0.172 -1.810 -0.144
C -0.152 -2.723 0.935
H 2.154 0.934 0.639
H 1.394 2.465 0.188
O -1.141 2.739 -0.889